# Computed electron affinities of radicals (gas phase, 298.15 K, from a machine-learned potential, ±0.6 kcal/mol)

radical: anion, electron affinity (kcal/mol)
- [CH2]C(=O)CNC(C(=O)O)C(C)(C)C: [CH2-]C(=O)CNC(C(=O)O)C(C)(C)C, 59.5
- CC(=O)[CH]NC(C(=O)O)C(C)(C)C: CC(=O)[CH-]NC(C(=O)O)C(C)(C)C, 43.2
- CC(=O)CN[C](C(=O)O)C(C)(C)C: CC(=O)CN[C-](C(=O)O)C(C)(C)C, 31.8
- [CH2]S(=O)c1ccc(CCO)[nH]1: [CH2-]S(=O)c1ccc(CCO)[nH]1, 47.7
- CS(=O)C1=CC=C(CCO)[N]1: CS(=O)c1ccc(CCO)[n-]1, 68.8
- NC[C](N)C(=O)NCCc1ccccc1: NC[C-](N)C(=O)NCCc1ccccc1, 21.4
- NCC(N)C(=O)[N]CCc1ccccc1: NCC(N)C(=O)[N-]CCc1ccccc1, 72.4